**Conformers (calculated, gas phase, atoms numbered as in the SMILES, hydrogens last, machine-learned potential, ±0.4 kJ/mol)**

**NC/C(O)=C/C(=O)CCCO**

conformer: shape | relative energy (kJ/mol)
1: H12-N1-C2-C3 60°; N1-C2-C3-O4 60°; C2-C3-O4-H16 -179°; C3-C5-C6-O7 0°; C5-C6-C8-C9 -169°; hydrogen bond O4-H···O7 1.66 Å | 0.0
2: H12-N1-C2-C3 -56°; N1-C2-C3-O4 57°; C2-C3-O4-H16 -180°; C3-C5-C6-O7 -1°; C5-C6-C8-C9 -174°; hydrogen bond O4-H···O7 1.66 Å | 0.3
3: H12-N1-C2-C3 -73°; N1-C2-C3-O4 171°; C2-C3-O4-H16 180°; C3-C5-C6-O7 0°; C5-C6-C8-C9 169°; hydrogen bond O4-H···O7 1.65 Å | 0.7
4: H12-N1-C2-C3 61°; N1-C2-C3-O4 56°; C2-C3-O4-H16 -180°; C3-C5-C6-O7 -1°; C5-C6-C8-C9 180°; hydrogen bond O4-H···O7 1.66 Å | 0.8
5: H12-N1-C2-C3 -166°; N1-C2-C3-O4 -173°; C2-C3-O4-H16 -180°; C3-C5-C6-O7 1°; C5-C6-C8-C9 116°; hydrogen bond O4-H···O7 1.62 Å | 3.4

**NC/C(O)=C\C(=O)CCCO**

1: H12-N1-C2-C3 -121°; N1-C2-C3-O4 0°; C2-C3-O4-H16 0°; C3-C5-C6-O7 0°; C5-C6-C8-C9 172°; hydrogen bond O4-H···N1 1.83 Å | 0.0
2: H12-N1-C2-C3 121°; N1-C2-C3-O4 -1°; C2-C3-O4-H16 1°; C3-C5-C6-O7 1°; C5-C6-C8-C9 173°; hydrogen bond O4-H···N1 1.83 Å | 0.9
3: H12-N1-C2-C3 -129°; N1-C2-C3-O4 5°; C2-C3-O4-H16 -1°; C3-C5-C6-O7 -3°; C5-C6-C8-C9 176°; hydrogen bond O4-H···N1 1.83 Å | 3.4
4: H12-N1-C2-C3 -126°; N1-C2-C3-O4 4°; C2-C3-O4-H16 -1°; C3-C5-C6-O7 -2°; C5-C6-C8-C9 -173°; hydrogen bond O4-H···N1 1.83 Å | 3.6
5: H12-N1-C2-C3 124°; N1-C2-C3-O4 -2°; C2-C3-O4-H16 0°; C3-C5-C6-O7 1°; C5-C6-C8-C9 83°; hydrogen bond O4-H···N1 1.83 Å | 4.9

**NC/C(O)=C/C(=O)Cc1ccc(C(F)(F)F)cc1**

1: H19-N1-C2-C3 -75°; N1-C2-C3-O4 171°; C2-C3-O4-H23 180°; C3-C5-C6-O7 0°; C5-C6-C8-C9 70°; hydrogen bond O4-H···O7 1.67 Å | 0.0
2: H19-N1-C2-C3 -58°; N1-C2-C3-O4 58°; C2-C3-O4-H23 -179°; C3-C5-C6-O7 0°; C5-C6-C8-C9 79°; hydrogen bond O4-H···O7 1.66 Å | 0.4
3: H19-N1-C2-C3 60°; N1-C2-C3-O4 59°; C2-C3-O4-H23 -179°; C3-C5-C6-O7 0°; C5-C6-C8-C9 79°; hydrogen bond O4-H···O7 1.66 Å | 0.4
4: H19-N1-C2-C3 165°; N1-C2-C3-O4 170°; C2-C3-O4-H23 179°; C3-C5-C6-O7 -1°; C5-C6-C8-C9 -81°; hydrogen bond O4-H···O7 1.66 Å | 0.7
5: H19-N1-C2-C3 60°; N1-C2-C3-O4 178°; C2-C3-O4-H23 180°; C3-C5-C6-O7 -1°; C5-C6-C8-C9 54°; hydrogen bond O4-H···O7 1.66 Å | 1.3